**Conformers, computed (gas phase, atoms numbered as in the SMILES, hydrogens last, from a machine-learned potential, ±0.1 kcal/mol)**

COc1ccc([C@H]2CC[C@@H](CF)C2=O)cc1:

conformer	shape	ΔE (kcal/mol)
1	C1-O2-C3-C4 -1°; C5-C6-C7-C8 113°; C9-C10-C11-F12 54°	0.00
2	C1-O2-C3-C4 179°; C5-C6-C7-C8 109°; C9-C10-C11-F12 54°	0.06
3	C1-O2-C3-C4 -180°; C5-C6-C7-C8 175°; C9-C10-C11-F12 -65°	0.50
4	C1-O2-C3-C4 179°; C5-C6-C7-C8 178°; C9-C10-C11-F12 51°	0.77
5	C1-O2-C3-C4 -179°; C5-C6-C7-C8 -8°; C9-C10-C11-F12 53°	0.78

COc1ccc([C@H]2CC[C@H](Cl)C2=O)cc1:

conformer	shape	ΔE (kcal/mol)
1	C1-O2-C3-C4 0°; C5-C6-C7-C8 174°	0.00
2	C1-O2-C3-C4 -179°; C5-C6-C7-C8 -68°	0.11
3	C1-O2-C3-C4 -178°; C5-C6-C7-C8 -179°	0.22
4	C1-O2-C3-C4 -2°; C5-C6-C7-C8 -73°	0.23
5	C1-O2-C3-C4 -178°; C5-C6-C7-C8 -106°	0.83

COc1ccc([C@H]2CC[C@@H](Cl)C2=O)cc1:

conformer	shape	ΔE (kcal/mol)
1	C1-O2-C3-C4 -180°; C5-C6-C7-C8 -63°	0.00
2	C1-O2-C3-C4 -1°; C5-C6-C7-C8 -68°	0.05
3	C1-O2-C3-C4 -179°; C5-C6-C7-C8 7°	0.95
4	C1-O2-C3-C4 -1°; C5-C6-C7-C8 -107°	1.43

COc1ccc([C@H]2CC[C@H](F)C2=O)cc1:

conformer	shape	ΔE (kcal/mol)
1	C1-O2-C3-C4 1°; C5-C6-C7-C8 -174°	0.00
2	C1-O2-C3-C4 -180°; C5-C6-C7-C8 -175°	0.05
3	C1-O2-C3-C4 0°; C5-C6-C7-C8 -96°	0.26
4	C1-O2-C3-C4 -180°; C5-C6-C7-C8 -6°	0.55
5	C1-O2-C3-C4 0°; C5-C6-C7-C8 -6°	0.56

COc1ccc([C@H]2CC[C@@H](F)C2=O)cc1:

conformer	shape	ΔE (kcal/mol)
1	C1-O2-C3-C4 -180°; C5-C6-C7-C8 -64°	0.00
2	C1-O2-C3-C4 -1°; C5-C6-C7-C8 -67°	0.06
3	C1-O2-C3-C4 179°; C5-C6-C7-C8 75°	0.75
4	C1-O2-C3-C4 -179°; C5-C6-C7-C8 -8°	0.76
5	C1-O2-C3-C4 -179°; C5-C6-C7-C8 176°	0.76

COc1ccc([C@H]2CC[C@H](P(C)C)C2=O)cc1:

conformer	shape	ΔE (kcal/mol)
1	C1-O2-C3-C4 -1°; C5-C6-C7-C8 173°; C9-C10-P11-C12 -83°	0.00
2	C1-O2-C3-C4 -180°; C5-C6-C7-C8 -2°; C9-C10-P11-C12 64°	0.00
3	C1-O2-C3-C4 180°; C5-C6-C7-C8 178°; C9-C10-P11-C12 165°	0.02
4	C1-O2-C3-C4 -1°; C5-C6-C7-C8 -4°; C9-C10-P11-C12 76°	0.11
5	C1-O2-C3-C4 -178°; C5-C6-C7-C8 -10°; C9-C10-P11-C12 -87°	0.31